Geometry, computed (gas phase, Å, at the energy minimum)

25
C11H8F2N2O2
C 2.3748 1.7552 3.5862
C -2.2174 -2.3608 -1.4842
C 1.5074 1.1296 1.1460
C -0.3097 -0.7991 -0.7867
N 1.9323 -1.6966 -0.6129
C 1.8698 1.4205 2.2575
H -2.3834 -3.3998 -1.8053
H -2.7474 2.0718 -0.4075
N 0.0713 -3.0531 -1.3100
C -0.7951 -2.0319 -1.1870
O -0.9645 1.5698 -1.3363
C 1.3566 -2.8424 -1.0228
C 1.0490 -0.7216 -0.5323
H 1.4636 1.3819 -0.9475
H 2.0127 -3.6947 -1.1311
F 2.2623 3.0869 3.8138
O -3.1150 -1.5610 -1.3738
C -2.3791 1.7195 -1.3738
H -2.8691 0.7803 -1.6252
H -2.5876 2.4657 -2.1332
H 3.4188 1.4768 3.7144
C -0.5367 0.6649 -0.3780
C 1.0294 0.7535 -0.1697
F 1.6498 1.1213 4.5409
H -1.0926 0.7633 0.5584

Structure: CO[C@H]1c2c(C=O)ncnc2[C@@H]1C#CC(F)F